Tautomeric equilibria, calculated (gas phase, 298.15 K, machine-learned potential, ±1 kcal/mol)

tautomer A,tautomer B,ΔH (A to B) (kcal/mol),ΔG (A to B) (kcal/mol)
COC(=O)C1CC(C(O)=Nc2nncs2)=C2C1=CC=CC2C=O,COC(=O)C1CC(C(=O)Nc2nncs2)c2c(C=O)cccc21,-34.1,-33.6
COC(=O)C1CC(C(=O)Nc2nncs2)=c2c1cccc2=CO,COC(=O)C1CC(C(=O)Nc2nncs2)c2c(C=O)cccc21,-33.6,-32.6
COC(=O)C1CC(=C(O)Nc2nncs2)c2c(C=O)cccc21,COC(=O)C1CC(C(=O)Nc2nncs2)c2c(C=O)cccc21,-21.6,-21.5
COC(=O)C1CC(C(=O)N=c2[nH]ncs2)c2c(C=O)cccc21,COC(=O)C1CC(C(=O)Nc2nncs2)c2c(C=O)cccc21,-7.6,-7.4